Heats of reaction (computed, gas phase, 298.15 K, ±0.6 kcal/mol):

reaction: reaction enthalpy (kcal/mol)
- CC(Br)CCC=O + N = CC(N)CCC=O + Br: 6.2
- CC(Br)CCC=O + CN = CN=CCCC(C)Br + O: -3.4
- CC(Br)CCC=O = C=CCCC=O + Br: 20.8
- CC(Br)CCC=O + C = CCBr + CCCC=O: 6.5
- CC(Br)CCC=O + OO = CC(Br)CCC(=O)O + O: -88.7
- CC(Br)CCC=O + O = CC(Br)CCC(O)O: -6.0
- CC(Br)CCC=O + NO = CC(Br)CCC=NO + O: -12.0
- CC(Br)CCC=O + ClCl = CC(Br)C(Cl)CC=O + Cl: -28.2
- CC(Br)CCN(C)C + C = CCC(C)Br + CN(C)C: 4.2
- CC(Br)CCN(C)C + N = CC(N)CCN(C)C + Br: 5.6
- CC(Br)CCN(C)C = C=CCCN(C)C + Br: 20.9
- CC(Br)CCN(C)C + Cl = CC(Cl)CCN(C)C + Br: 2.0
- CC(Br)CCN(C)C + ClCl = CC(Br)C(Cl)CN(C)C + Cl: -29.2
- CC(Br)CCN(C)C = CC=CCN(C)C + Br: 17.8
- CC(Br)CCN(C)C + ClCl = CC(Br)CCN(C)CCl + Cl: -32.5
- CC(Br)CCS(C)(=O)=O + Cl = CC(Cl)CCS(C)(=O)=O + Br: 1.8
- CC(Br)CCS(C)(=O)=O = C=CCCS(C)(=O)=O + Br: 20.4
- CC(Br)CCS(C)(=O)=O + ClCl = CC(Br)CC(Cl)S(C)(=O)=O + Cl: -25.8
- CC(Br)CCS(C)(=O)=O + C = CCC(C)Br + CS(C)(=O)=O: 3.3
- CC(Br)CCS(C)(=O)=O + N = CC(N)CCS(C)(=O)=O + Br: 4.3
- CC(Br)CCS(C)(=O)=O = CC=CCS(C)(=O)=O + Br: 16.9
- CC(Br)CCS(C)(=O)=O + ClCl = CS(=O)(=O)CCC(Br)CCl + Cl: -26.6
- CC(Br)CCS(C)(=O)=O + C = CC(C)Br + CCS(C)(=O)=O: 2.8
- CC(Br)CC[N+](=O)[O-] + ClCl = CC(Br)C(Cl)C[N+](=O)[O-] + Cl: -26.7
- CC(Br)CC[N+](=O)[O-] = CC=CC[N+](=O)[O-] + Br: 18.3
- CC(Br)CC[N+](=O)[O-] + Cl = CC(Cl)CC[N+](=O)[O-] + Br: 1.7
- CC(Br)CC[N+](=O)[O-] = C=CCC[N+](=O)[O-] + Br: 19.8
- CC(Br)CC[N+](=O)[O-] + 3 [H][H] = CC(Br)CCN + 2 O: -103.0
- CC(Br)CC[N+](=O)[O-] + C = CCC(C)Br + C[N+](=O)[O-]: 4.5
- CC(Br)CC[N+](=O)[O-] + N = CC(N)CC[N+](=O)[O-] + Br: 4.1
- CC(Br)CC[N+](=O)[O-] + C = CC(C)Br + CC[N+](=O)[O-]: 2.7